## Conformers (calculated, gas phase, atoms numbered as in the SMILES, hydrogens last, from a machine-learned potential, ±0.004 eV)

### O[C@H]([C@@H]1CCc2nnc(F)nc21)[C@]12NCCCC[C@H]1CCO2

conformer,shape,energy above the lowest (eV)
1,H23-O1-C2-C3 -53°; O1-C2-C3-C4 178°; O1-C2-C13-N14 78°; hydrogen bond O1-H···N11 2.04 Å,0.000
2,H23-O1-C2-C3 -51°; O1-C2-C3-C4 177°; O1-C2-C13-N14 63°; hydrogen bond O1-H···N11 2.01 Å,0.018
3,H23-O1-C2-C3 -55°; O1-C2-C3-C4 178°; O1-C2-C13-N14 76°; hydrogen bond O1-H···N11 2.04 Å,0.054
4,H23-O1-C2-C3 -52°; O1-C2-C3-C4 175°; O1-C2-C13-N14 -39°; hydrogen bond O1-H···N11 1.98 Å,0.112

### NNC#Cc1cc(Br)c2cnc(C(F)(F)F)c(F)c2c1

conformer,shape,energy above the lowest (eV)
1,H21-N1-N2-C3 -34°; N11-C12-C13-F14 -2°,0.000
2,H21-N1-N2-C3 -82°; N11-C12-C13-F14 123°,0.003
3,H21-N1-N2-C3 -33°; N11-C12-C13-F14 -120°,0.051
4,H21-N1-N2-C3 147°; N11-C12-C13-F14 0°,0.079
5,H21-N1-N2-C3 -94°; N11-C12-C13-F14 -1°,0.085

### ONc1conc1C#C[C@H]1CCCNCC1

conformer,shape,energy above the lowest (eV)
1,H17-O1-N2-C3 -125°; O1-N2-C3-C4 23°,0.000
2,H17-O1-N2-C3 -125°; O1-N2-C3-C4 23°,0.026
3,H17-O1-N2-C3 125°; O1-N2-C3-C4 -21°,0.029
4,H17-O1-N2-C3 124°; O1-N2-C3-C4 -22°,0.067
5,H17-O1-N2-C3 -125°; O1-N2-C3-C4 22°,0.069

### NCC/C=C\B(O)O

conformer,shape,energy above the lowest (eV)
1,H9-N1-C2-C3 -62°; N1-C2-C3-C4 64°; C2-C3-C4-C5 -102°; C4-C5-B6-O7 11°; C5-B6-O7-H17 -180°,0.000
2,H9-N1-C2-C3 178°; N1-C2-C3-C4 -176°; C2-C3-C4-C5 -96°; C4-C5-B6-O7 -174°; C5-B6-O7-H17 1°,0.043
3,H9-N1-C2-C3 172°; N1-C2-C3-C4 59°; C2-C3-C4-C5 96°; C4-C5-B6-O7 -4°; C5-B6-O7-H17 -180°,0.055